**Enthalpies of isomers of C13H11ClO2 (calculated, gas phase, 298.15 K, from a machine-learned potential, ±3 kJ/mol)**

{"isomer": "O=C(O)/C=C/C=C/C=C/c1ccc(Cl)cc1", "relative_enthalpy_kj_per_mol": 0.0}
{"isomer": "O=C[C@@H](Cc1ccc(Cl)cc1)c1ccco1", "relative_enthalpy_kj_per_mol": 33.9}
{"isomer": "C#CCCC(=O)/C=C(\\O)c1ccc(Cl)cc1", "relative_enthalpy_kj_per_mol": 110.2}
{"isomer": "C#CC/C(O)=C/C(=O)Cc1ccc(Cl)cc1", "relative_enthalpy_kj_per_mol": 119.2}
{"isomer": "CC#CCOC(=O)/C=C/c1ccc(Cl)cc1", "relative_enthalpy_kj_per_mol": 130.2}
{"isomer": "C#CC[C@@H](O)/C=C/C(=O)c1ccc(Cl)cc1", "relative_enthalpy_kj_per_mol": 177.6}